A relaxed molecule: calculated positions (Å); atoms in the order of the SMILES, hydrogens last

CSc1ccc(F)cc1

atom x y z
C1 -1.88 2.12 0.53
S2 -1.89 0.98 -0.86
C3 -0.46 0.01 -0.49
C4 0.55 -0.10 -1.44
C5 1.67 -0.90 -1.20
C6 1.76 -1.56 0.01
F7 2.84 -2.31 0.27
C8 0.77 -1.47 0.98
C9 -0.35 -0.69 0.71
H10 -2.67 2.85 0.35
H11 -0.93 2.64 0.59
H12 -2.08 1.61 1.47
H13 0.47 0.44 -2.37
H14 2.46 -0.99 -1.92
H15 0.88 -2.01 1.91
H16 -1.15 -0.63 1.44